Calculated bonds broken and formed (gas phase, 298.15 K, bond dissociation enthalpies in kcal/mol, from a machine-learned potential, ±0.5 kcal/mol)

CCC(=O)C=CCC#N + CCl (chloromethane) → CC(=O)C=CCC#N + CCCl (chloroethane): ΔH -1.6 kcal/mol
  broken: C-C in CCC(=O)C=CCC#N 84.7, C-Cl in CCl (chloromethane) 83.6
  formed: C-C in CC(=O)C=CCC#N 85.2, C-Cl in CCCl (chloroethane) 84.7

O=C(CC1CC1)OCS + O (water) → OCC1CC1 (hydroxymethylcyclopropane) + O=COCS: ΔH 18.6 kcal/mol
  broken: C-C in O=C(CC1CC1)OCS 91.5, O-H in O (water) 118.6
  formed: C-O in OCC1CC1 (hydroxymethylcyclopropane) 91.9, C-H in O=COCS 99.6